Computed tautomers (isolated molecules, 298.15 K, machine-learned potential, ±1.9 kJ/mol):

tautomer A,tautomer B,ΔH (A to B) (kJ/mol),ΔG (A to B) (kJ/mol),B at equilibrium (%)
C=C(O)ON1CC1C(C)=O,CC(=O)ON1CC1C(C)=O,-102.5,-100.8,>99
C=C(O)C1CN1OC(C)=O,CC(=O)ON1CC1C(C)=O,-35.3,-36.4,>99
CC(=O)ON1CC1=C(C)O,CC(=O)ON1CC1C(C)=O,-63.9,-62.7,>99
C=C(O)ON1CC1=C(C)O,CC(=O)ON1CC1C(C)=O,-184.2,-184.5,>99
CC(C)(C)N1CC1=C(O)O,CC(C)(C)N1CC1C(=O)O,-165.0,-160.4,>99
CN1CC1=C(O)O,CN1CC1C(=O)O,-167.0,-161.2,>99
COC(O)=C1CN1CCO,COC(=O)C1CN1CCO,-150.6,-152.0,>99